Calculated proton affinities of CC(=O)Oc1c[nH]c2cc(C(F)(F)F)ccc12 (gas phase, 298.15 K, machine-learned potential, ±3 kJ/mol):

| ion formed | atom | proton affinity (kJ/mol) |
| --- | --- | --- |
| CC(=[OH+])Oc1c[nH]c2cc(C(F)(F)F)ccc12 | O | 828.6 |
| CC(=O)[OH+]c1c[nH]c2cc(C(F)(F)F)ccc12 | O | 751.3 |